Computed positions (Å) and forces (eV/Å, ±0.009), distorted molecules. Atoms in the order of the SMILES, hydrogens last

**C1=CC(C2CC2)C=C1**

Energy above the relaxed shape: 3.607 eV

18
positions, forces
C -1.755 -1.771 0.460 -2.475 -6.870 1.495
C -1.627 -0.525 0.296 2.034 4.329 1.147
C -0.260 -0.106 0.634 4.218 2.809 -3.161
C 0.474 0.579 -0.654 -5.199 -0.729 -1.237
C 0.258 2.144 -0.823 0.700 -0.747 -3.787
C 1.567 1.393 -0.516 5.642 3.966 -3.198
C 0.545 -1.285 0.739 -1.600 -7.527 2.361
C -0.477 -2.364 0.848 2.830 2.146 -1.308
H -2.736 -2.415 0.491 2.002 1.519 -0.408
H -2.244 0.271 0.296 -2.782 1.922 -0.699
H 0.069 0.637 1.410 -1.350 -0.539 -0.296
H 0.379 0.154 -1.683 -0.210 -0.446 1.427
H 0.052 2.599 -1.980 0.768 -1.487 3.515
H -0.185 2.711 -0.060 -0.528 0.400 0.939
H 2.414 1.491 -1.485 -2.480 -0.621 2.949
H 2.089 1.618 0.392 -0.080 -0.123 0.520
H 1.631 -1.639 0.879 -1.757 1.641 -0.214
H -0.344 -3.439 0.964 0.268 0.357 -0.042

**FC(F)CCCCc1ccccc1**

Energy above the relaxed shape: 1.234 eV

27
positions, forces
F -1.038 -0.514 -4.871 0.988 0.094 0.537
C -0.236 -0.349 -3.770 -0.626 -0.883 2.115
F 1.014 -0.881 -3.962 -0.653 -0.462 -0.542
C -0.934 -1.050 -2.498 5.414 1.248 -0.385
C 0.014 -0.860 -1.205 -2.111 0.134 -0.886
C -0.644 -1.525 0.004 -2.692 0.497 -2.128
C 0.103 -1.459 1.232 4.901 0.839 1.672
C 0.377 -0.053 1.742 -3.728 0.786 0.453
C -0.769 0.638 2.276 2.964 2.050 -0.339
C -0.667 2.040 2.609 -0.137 -2.644 -0.385
C 0.530 2.679 2.415 1.574 0.730 -0.011
C 1.644 1.980 1.853 -0.044 2.367 1.180
C 1.535 0.663 1.539 -0.512 -0.319 -0.033
H 0.004 0.699 -3.590 -0.735 0.155 -0.247
H -0.989 -2.093 -2.656 -0.457 -0.987 -0.454
H -1.815 -0.576 -2.341 -2.899 1.127 0.388
H 0.211 0.190 -0.984 -0.087 0.032 -0.194
H 0.929 -1.336 -1.427 1.176 -0.497 -0.169
H -0.835 -2.564 -0.236 -0.059 -0.323 -0.149
H -1.687 -1.065 0.123 1.253 -0.487 0.023
H 1.208 -1.800 1.058 -1.893 -0.250 0.111
H -0.295 -2.039 2.037 -0.372 -0.514 0.363
H -1.679 0.147 2.408 -1.268 -0.817 0.195
H -1.512 2.520 3.057 -0.272 0.328 0.091
H 0.656 3.727 2.763 -0.084 -0.830 -0.484
H 2.625 2.508 1.766 -1.058 -0.510 -0.089
H 2.338 0.185 1.085 1.415 -0.866 -0.633